## Calculated enthalpies of isomers (isolated molecules, 298.15 K)

### C12H22S (±1 kJ/mol)

isomer	enthalpy above the lowest of these (kJ/mol)
C=C[C@H]1CCCC[C@@]1(S)C(C)(C)C	12
C=C[C@H]1CCCC[C@]1(S)C(C)(C)C	0

### C5H9BO3S (±0.8 kJ/mol)

isomer	enthalpy above the lowest of these (kJ/mol)
O=C1[C@H](S)CC[C@@H]1B(O)O	0
O=C1[C@H](B(O)O)CC[C@H]1S	2

### C11H10N4O4 (±1.2 kJ/mol)

isomer	enthalpy above the lowest of these (kJ/mol)
C/C(=C\c1cocc1[N+](=O)[O-])c1ccc(NO)nn1	0
C/C(=C/c1cocc1[N+](=O)[O-])c1ccc(NO)nn1	4

### C6H9FOS (±0.8 kJ/mol)

isomer	enthalpy above the lowest of these (kJ/mol)
O=C1CC[C@H](S)C[C@H]1F	0
O=C1CC[C@H](S)C[C@@H]1F	3

### C12H16N2O3 (±1.1 kJ/mol)

isomer	enthalpy above the lowest of these (kJ/mol)
COC/C=C\N(C)Cc1ccc([N+](=O)[O-])cc1	13
COC/C=C/N(C)Cc1ccc([N+](=O)[O-])cc1	0

### C10H18F3N3 (±3 kJ/mol)

isomer	enthalpy above the lowest of these (kJ/mol)
C[C@]1(C(F)(F)F)CC[C@H](N)[C@H]2CN[C@H](N)[C@@H]21	0
CC(C)[C@]1(N)CN[C@H]2C[C@H](C(F)(F)F)N[C@H]21	18

### C10H18O (±2 kJ/mol)

isomer	enthalpy above the lowest of these (kJ/mol)
C[C@H]1CO[C@@H]2CCCC[C@H]2C1	0
OC[C@H](CC1CCC1)C1CC1	202
CCC(=O)/C=C/CC(C)(C)C	49

### C12H13N (±1 kJ/mol)

isomer	enthalpy above the lowest of these (kJ/mol)
C=CC/C=C/C=C\c1ccncc1	10
C=CC/C=C\C=C\c1ccncc1	5
C=CC/C=C\C=C/c1ccncc1	16
C=CC/C=C/C=C/c1ccncc1	0